**Calculated geometry (isolated molecules, Å, at the energy minimum)**

36
C10H18N6O2
H -0.2011 1.3932 -4.3990
H 1.1828 -0.8150 -0.2303
C -1.3693 0.3735 2.1806
H -1.7119 2.0424 -3.7873
C -1.2658 0.4316 3.5420
H -1.2224 -1.8980 -1.7260
H 2.1878 1.2977 -1.0407
H 1.3034 -0.1149 2.3017
H 1.4536 -1.2256 4.8512
H 0.4427 -1.7453 3.5042
C 0.8663 -0.8707 4.0066
N -2.5818 0.9317 1.8302
H -0.1207 -1.7543 -3.7492
C 1.3455 -0.4280 -2.8684
N -0.4084 -0.1174 1.2922
H -0.7827 -0.5144 5.3448
C 0.5978 -1.7653 -2.9335
H 0.1847 0.9079 4.9893
C -0.6893 1.7943 -3.5122
O -2.3753 0.9962 4.0052
C 0.5385 0.4139 -1.8810
C -0.2526 0.0107 4.5475
N -0.7874 -0.2051 0.1046
H -0.1647 2.7068 -3.2211
N -3.1963 1.3082 2.8443
H 2.3519 -0.5641 -2.4656
N -0.7343 0.7820 -2.4659
H 1.4456 0.0647 -3.8326
O 1.7485 -0.1746 3.1578
C -0.1447 -1.8996 -1.5809
H 1.2803 -2.5955 -3.1048
H -1.3820 1.0470 -1.7360
H 0.7870 2.0723 -0.7080
C 0.2563 -0.6532 -0.7907
N 1.2944 1.5726 -1.4289
H 0.1237 -2.8056 -1.0400

Structure: CN[C@]1(N)CCC[C@@H]1/N=N/c1nnoc1CCO

32
C11H19NS
C -0.4669 1.1031 -0.2434
H 0.3735 -0.1595 -1.7464
H -0.8703 1.5574 -1.1505
H -1.8626 2.4639 2.4132
H 1.9982 -0.2319 0.8083
C 0.1140 2.2437 0.5700
H -0.0603 -1.4477 0.9379
C 0.1581 -2.5817 -0.8338
N -0.9108 3.2830 0.6872
H -2.7580 3.7229 1.5361
C -2.0951 2.8686 1.4186
H 2.4434 0.6824 -0.6287
H -2.1624 -0.8182 -1.1744
H -2.4597 -1.5758 0.4037
C 0.4155 -0.1016 -0.6526
C 1.6619 -2.7219 -0.5671
S -3.0504 1.5911 0.5512
H 2.4447 -1.3270 -2.0062
C 2.4563 -1.4603 -0.9204
H 0.9773 2.6819 0.0685
C -0.3284 -1.3354 -0.1217
H -1.3545 0.2988 1.5424
H -0.0300 -2.4905 -1.9079
H 3.5002 -1.5952 -0.6328
H 0.4479 1.8693 1.5506
C 1.8859 -0.1891 -0.2793
H 1.8005 -2.9408 0.4958
H 2.0667 -3.5731 -1.1166
C -1.6469 0.4635 0.4986
H -0.5233 4.1036 1.1338
C -1.7974 -0.9098 -0.1478
H -0.3666 -3.4737 -0.4861

Structure: C1CC[C@H]2[C@H](C1)C[C@@H]1SCNC[C@@H]21

25
C11H14
C -2.5621 -0.7709 -0.1890
H 3.5584 -0.7056 -2.8657
C 2.6032 0.9378 -1.7844
H -4.8088 1.6042 3.0389
C 0.9607 0.3650 0.1580
H -0.8726 -0.9914 -1.3836
H 2.9322 1.7333 -1.1151
H 1.5212 0.9355 0.8931
H -3.9045 0.4618 4.0321
C 3.6963 -0.1393 -1.9460
C -1.2556 -0.5726 -0.4631
H 1.1434 -0.6665 -1.7119
C 3.0727 -0.8724 -0.7399
H -0.7802 0.5685 1.3004
H 4.7351 0.1722 -1.8727
C -3.8149 0.0923 1.9597
C -0.3478 0.1596 0.3951
H 2.1668 1.3799 -2.6772
H 3.5212 -0.5395 0.1965
H -3.1658 -1.3316 -0.8902
C -4.5274 0.5578 3.1446
C 1.7525 -0.1017 -1.0074
H 3.0327 -1.9593 -0.7502
C -3.2226 -0.2934 0.9780
H -5.4340 -0.0238 3.3000

Structure: CC#C/C=C\C=C/C1CCC1

25
C11H14
H 2.2390 -1.8246 3.2624
C -0.8156 0.0947 -0.3543
H 1.1655 3.9917 -3.8651
C 0.6614 -2.4780 1.8988
H -0.2746 -3.0306 1.9853
H 0.9391 -2.6472 4.1434
C 0.0780 2.2668 -3.3416
H -2.9774 1.3175 -2.7358
H -0.6547 -0.8330 3.4801
C -0.8818 1.7424 -2.8245
H 2.1569 2.5863 -3.4756
C 1.2351 2.9088 -3.9561
C 0.3774 -0.9902 1.5618
C 1.1685 -2.0234 3.2833
C -0.8227 -0.6545 0.7596
C 0.3580 -0.7246 3.0904
H -2.9446 -0.0076 -0.7502
H 1.3387 -3.0227 1.2450
H 1.2984 2.6612 -5.0144
C -2.0085 0.3984 -1.1141
H 0.1205 0.5017 -0.7214
H 0.7793 0.2138 3.4442
H -1.7691 -1.0563 1.1156
H 1.2662 -0.5360 1.1201
C -2.0330 1.1456 -2.2369

Structure: CC#C/C=C\C=C\C1CCC1